**Computed isomers (gas phase, 298.15 K)**

**C17H28NPS (±0.013 eV)**

isomer,enthalpy above the lowest of these (eV)
C#C[C@H]1CC[C@H]2CCCCC[C@]23CN(P(C)C)S[C@@H]3C1,0.000
C#C[C@H]1CC[C@@H]2CCCCC[C@]23CN(P(C)C)S[C@H]3C1,0.117
C#C[C@H]1CC[C@H]2CCCCC[C@@]23CN(P(C)C)S[C@H]3C1,0.142
C#C[C@H]1CC[C@@H]2CCCCC[C@]23CN(P(C)C)S[C@@H]3C1,0.210

**C8H12O2 (±0.009 eV)**

isomer,enthalpy above the lowest of these (eV)
C#C[C@H]1CCC[C@H](O)[C@@H]1O,0.000
C#C[C@H]1CCC[C@@H](O)[C@@H]1O,0.008
C#C[C@H]1CCC[C@H](O)[C@H]1O,0.036
C#C[C@H]1CCC[C@@H](O)[C@H]1O,0.053

**C6H9NO2 (±0.018 eV)**

isomer,enthalpy above the lowest of these (eV)
CC(=O)OC=C=CCN,0.000
COCC=C=CC(N)=O,0.021

**C9H10ClN3O (±0.01 eV)**

isomer,enthalpy above the lowest of these (eV)
CC(=O)/C(=C/c1cnccn1)[C@H](N)Cl,0.000
CC(=O)/C(=C\c1cnccn1)[C@H](N)Cl,0.039

**C6H10F2O (±0.008 eV)**

isomer,enthalpy above the lowest of these (eV)
C/C(=C\C(F)F)CCO,0.000
C/C(=C/C(F)F)CCO,0.016

**C13H10Cl2F4N4O (±0.015 eV)**

isomer,enthalpy above the lowest of these (eV)
N#Cc1cnc(Cl)c(Cl)c1NC(=O)[C@H]1C[C@@H](C(F)F)N(C(F)F)C1,0.000
N#Cc1cnc(Cl)c(Cl)c1NC(=O)[C@H]1C[C@H](C(F)F)N(C(F)F)C1,0.034

**C16H28O (±0.03 eV)**

isomer,enthalpy above the lowest of these (eV)
OCC[C@H]1C[C@H]2CCCC[C@@H]2[C@H]2CCC[C@@H]2C1,0.000
CC(C)[C@H]1C[C@H](C(C)C)[C@@]23CCC[C@@H]2CO[C@@H]13,0.105
C1CCCC(CO[C@H]2CC[C@H]3CCC[C@H]32)CC1,0.455
C1CC[C@H]2OCCCC[C@H]3CCCC[C@@]32CC1,0.544

**C8H12N6O3S (±0.03 eV)**

isomer,enthalpy above the lowest of these (eV)
COC(=O)N(N)[C@]1(C(=O)c2nnns2)CCNC1,0.000
CC(=O)[C@H]1[C@H](C)S[C@]1(NO)C(=O)Nc1nn[nH]n1,0.423
NN[C@](O)(Cc1nocc1NO)Nc1cscn1,1.513